Computed positions (bohr) and forces (hartree/bohr, ±0.00018), distorted molecules. Atoms in the order of the SMILES, hydrogens last

CO/C(CO)=N/Cc1ccco1

Energy above the relaxed shape: 0.0434 hartree

atom x y z Fx Fy Fz
C1 5.110 -3.481 -0.559 -0.0038 -0.0010 0.0001
O2 2.580 -4.189 0.045 0.0129 -0.0236 0.0111
C3 0.762 -2.544 -0.669 -0.0820 -0.2412 0.1301
C4 -1.775 -3.580 0.125 -0.0014 -0.0066 0.0046
O5 -2.024 -6.171 -0.466 -0.0011 -0.0011 0.0003
N6 1.277 -0.746 -1.632 0.0536 0.3069 -0.1614
C7 -0.632 1.269 -2.491 0.0097 -0.0263 0.0153
C8 -1.233 3.066 -0.420 0.0025 -0.0034 0.0010
C9 -0.864 5.583 -0.104 0.0003 -0.0005 -0.0005
C10 -1.843 6.201 2.344 -0.0003 -0.0002 -0.0001
C11 -2.722 4.009 3.325 0.0002 -0.0008 -0.0007
O12 -2.372 2.070 1.669 -0.0001 0.0009 0.0001
H13 6.286 -5.003 0.151 -0.0001 0.0005 -0.0002
H14 5.590 -1.699 0.342 0.0007 0.0002 0.0002
H15 5.330 -3.274 -2.593 0.0007 0.0000 0.0001
H16 -3.298 -2.590 -0.826 0.0002 -0.0003 -0.0003
H17 -1.982 -3.239 2.154 -0.0005 -0.0003 0.0000
H18 -0.479 -6.978 0.041 -0.0001 0.0008 -0.0002
H19 -2.361 0.314 -3.101 0.0008 0.0014 -0.0006
H20 0.060 2.366 -4.085 0.0077 -0.0057 0.0015
H21 0.007 6.835 -1.446 0.0002 0.0003 0.0000
H22 -1.879 8.019 3.248 0.0000 0.0002 -0.0002
H23 -3.607 3.522 5.085 0.0000 0.0000 -0.0001

Cc1ccc(C[C@@H](O)CCl)cc1

Energy above the relaxed shape: 0.1207 hartree

atom x y z Fx Fy Fz
C1 -3.295 4.070 5.418 0.0388 -0.0257 -0.0306
C2 -2.576 2.387 2.950 -0.0031 0.0266 0.0832
C3 -1.093 3.678 1.238 0.0044 0.0211 0.0011
C4 -0.294 2.270 -0.739 0.0494 0.0074 -0.1071
C5 -0.897 -0.301 -1.158 0.0141 0.0461 0.0382
C6 0.157 -1.764 -3.235 -0.0284 0.0296 -0.0474
C7 2.129 -3.499 -2.627 0.0790 0.0040 0.0938
O8 2.910 -5.082 -4.453 0.0316 0.0193 -0.0881
C9 4.613 -1.851 -1.618 -0.0611 -0.0091 0.0138
Cl10 5.833 -0.185 -4.163 0.0042 0.0215 -0.0117
C11 -2.245 -1.436 0.750 -0.0196 0.0060 0.0290
C12 -3.105 -0.284 2.963 0.1134 0.1326 -0.1535
H13 -4.896 3.198 6.152 -0.0374 -0.0025 0.0153
H14 -1.878 3.901 6.942 0.0009 -0.0023 -0.0117
H15 -3.454 6.077 5.007 -0.0078 -0.0038 -0.0036
H16 -0.476 5.745 1.402 -0.0166 -0.0350 0.0013
H17 0.890 3.253 -2.576 -0.0309 -0.0259 0.0587
H18 0.881 -0.593 -4.849 -0.0122 -0.0031 0.0140
H19 -1.408 -2.818 -3.894 -0.0157 -0.0163 -0.0191
H20 1.706 -4.599 -0.827 -0.0001 0.0055 -0.0251
H21 3.728 -3.901 -5.942 -0.0311 -0.0457 0.0578
H22 6.113 -3.039 -1.144 0.0168 -0.0259 0.0132
H23 3.978 -0.758 0.107 0.0125 -0.0009 -0.0274
H24 -2.962 -3.215 0.568 -0.0068 -0.0562 -0.0137
H25 -4.117 -0.748 4.316 -0.0944 -0.0674 0.1196

O=C(O)C/C=C\OCO

Energy above the relaxed shape: 0.0108 hartree

atom x y z Fx Fy Fz
O1 -1.482 -1.511 -2.607 -0.0002 -0.0036 -0.0076
C2 -2.714 -1.991 -0.751 0.0030 0.0128 -0.0147
O3 -5.135 -2.755 -0.913 0.0025 -0.0008 0.0046
C4 -1.820 -1.623 1.873 -0.0429 -0.0751 0.0433
C5 0.897 -1.623 2.362 0.0190 0.0139 -0.0063
C6 2.232 0.396 1.692 0.0078 0.0006 0.0012
O7 1.058 2.477 0.728 0.0004 -0.0010 0.0000
C8 2.392 3.585 -1.313 0.0004 0.0001 -0.0004
O9 2.852 1.854 -3.227 0.0001 0.0004 0.0005
H10 -5.554 -2.768 -2.688 0.0009 0.0000 -0.0003
H11 -2.721 -3.370 2.991 0.0174 0.0355 -0.0225
H12 -2.841 -0.088 2.688 -0.0043 0.0173 0.0025
H13 1.879 -3.202 3.200 -0.0037 -0.0007 -0.0004
H14 4.270 0.509 1.877 0.0002 0.0010 0.0002
H15 4.229 4.281 -0.681 -0.0002 -0.0001 -0.0001
H16 1.195 5.150 -1.910 -0.0001 0.0000 0.0000
H17 1.346 0.836 -3.425 -0.0002 -0.0002 -0.0001

C[S@@](=O)CC(=O)O/N=C/Oc1ccccc1

Energy above the relaxed shape: 0.0385 hartree

atom x y z Fx Fy Fz
C1 -3.475 -6.651 -2.079 -0.0144 -0.0294 0.0188
S2 -0.711 -4.822 -2.425 -0.0146 0.0170 0.0114
O3 -1.570 -2.240 -1.628 0.0098 -0.0056 -0.0063
C4 1.039 -6.165 0.200 -0.0269 -0.0271 0.0103
C5 -0.286 -5.703 2.751 0.0134 0.0060 -0.0258
O6 -1.831 -7.101 3.603 -0.0065 -0.0057 0.0082
O7 0.265 -3.514 3.950 0.0000 0.0025 -0.0001
N8 2.235 -2.030 2.781 0.0287 -0.0856 0.0142
C9 1.444 0.100 2.444 -0.0441 0.0648 0.0030
O10 3.121 1.835 1.676 -0.0224 0.0183 -0.0080
C11 1.914 3.957 0.624 -0.0066 0.0260 -0.0287
C12 2.922 6.329 1.141 0.0047 -0.0039 0.0035
C13 2.055 8.559 -0.018 -0.0583 -0.1305 -0.0265
C14 0.069 8.327 -1.679 -0.0394 -0.0043 -0.0385
C15 -1.087 5.943 -2.280 0.0065 0.0093 0.0044
C16 -0.105 3.799 -1.190 0.0215 -0.0118 0.0338
H17 -3.067 -8.658 -2.337 0.0040 0.0007 -0.0070
H18 -4.301 -6.612 -0.150 0.0092 0.0112 -0.0098
H19 -4.899 -6.094 -3.423 0.0004 0.0064 -0.0066
H20 2.791 -5.265 0.152 0.0301 0.0114 -0.0014
H21 1.204 -8.240 -0.158 -0.0018 0.0175 0.0044
H22 -0.558 0.606 2.876 0.0193 0.0030 -0.0070
H23 4.450 6.462 2.461 0.0069 -0.0014 0.0057
H24 2.756 10.173 0.366 0.0519 0.1110 0.0276
H25 -0.762 9.917 -2.763 0.0119 -0.0051 0.0151
H26 -2.737 5.617 -3.567 0.0203 0.0153 0.0124
H27 -0.913 1.979 -1.513 -0.0038 -0.0100 -0.0071